## Geometry (calculated, isolated molecules, Å, at the energy minimum)

### O=C1NC(=O)[C@H](C2CC2)[C@H]1Oc1ccccc1, C13H13NO3

Rotational constants (GHz): 0.819, 0.312, 0.241

30
C13H13NO3
O -1.7171 0.3548 -2.6851
C -1.9258 0.2872 -1.5022
N -3.1675 0.3366 -0.8980
C -3.1525 0.1165 0.4739
O -4.1151 0.1838 1.1905
C -1.7215 -0.2362 0.8529
C -1.2763 0.3567 2.1556
C -0.1061 -0.2689 2.8639
C -1.4943 -0.4121 3.4232
C -0.8992 0.1678 -0.3701
O 0.0959 -0.7920 -0.6164
C 1.2776 -0.3736 -1.1806
C 1.3905 0.7433 -1.9993
C 2.6404 1.0775 -2.5167
C 3.7574 0.3025 -2.2375
C 3.6235 -0.8251 -1.4314
C 2.3885 -1.1637 -0.8988
H -4.0187 0.4978 -1.4134
H -1.6831 -1.3283 0.9159
H -1.3673 1.4334 2.2207
H 0.5812 0.3867 3.3749
H 0.3471 -1.1319 2.3989
H -1.9789 -1.3731 3.3392
H -1.7459 0.1458 4.3109
H -0.4509 1.1557 -0.2195
H 0.5179 1.3159 -2.2738
H 2.7286 1.9440 -3.1564
H 4.7208 0.5677 -2.6476
H 4.4845 -1.4395 -1.2096
H 2.2661 -2.0293 -0.2639

### O=C1NC(=O)[C@H](C2CC2)[C@@H]1Oc1ccccc1, C13H13NO3

Rotational constants (GHz): 0.821, 0.336, 0.275

30
C13H13NO3
O -1.3272 -3.6022 -0.0469
C -0.5506 -2.8835 0.5181
N -0.0063 -3.0970 1.7723
C 0.7629 -2.0471 2.2512
O 1.3799 -2.0581 3.2837
C 0.6319 -0.9004 1.2577
C -0.3133 0.1362 1.8168
C 0.1859 1.0656 2.8838
C -0.0887 1.5866 1.5009
C 0.0789 -1.5904 -0.0046
O -0.8975 -0.8861 -0.7144
C -0.4828 0.1153 -1.5473
C -1.5026 0.7763 -2.2305
C -1.1913 1.8027 -3.1063
C 0.1350 2.1803 -3.3120
C 1.1419 1.5183 -2.6272
C 0.8438 0.4850 -1.7385
H -0.1677 -3.9399 2.3005
H 1.6147 -0.4542 1.1088
H -1.3438 -0.1860 1.8907
H 1.2146 0.9547 3.1919
H -0.4981 1.3317 3.6743
H -0.9591 2.2053 1.3473
H 0.7564 1.8338 0.8754
H 0.8957 -1.8965 -0.6670
H -2.5232 0.4640 -2.0632
H -1.9868 2.3092 -3.6341
H 0.3752 2.9799 -3.9969
H 2.1745 1.8016 -2.7743
H 1.6475 -0.0051 -1.2102

### O=C1NC(=O)[C@H](C2CC2)[C@H]1S, C7H9NO2S

Rotational constants (GHz): 1.280, 0.843, 0.561

20
C7H9NO2S
O 0.1788 2.9467 -2.0278
C -0.0253 1.8454 -1.5868
N -0.8541 0.8945 -2.1455
C -0.8986 -0.3115 -1.4616
O -1.5846 -1.2503 -1.7669
C 0.0748 -0.2138 -0.2913
C -0.5392 -0.6551 1.0068
C 0.3741 -1.0903 2.1191
C -0.4752 -2.0995 1.3967
C 0.5469 1.2472 -0.3112
S 2.3515 1.3649 -0.2853
H -1.3827 1.0611 -2.9871
H 0.9078 -0.8800 -0.5349
H -1.4317 -0.1138 1.2942
H 1.4358 -1.0847 1.9198
H 0.1009 -0.8255 3.1282
H -1.3225 -2.5159 1.9178
H 0.0116 -2.7753 0.7103
H 0.1317 1.7975 0.5332
H 2.4000 2.6585 -0.6278

### O=C1NC(=O)[C@H](C2CC2)[C@H]1[SiH3], C7H11NO2Si

Rotational constants (GHz): 1.262, 0.795, 0.574

22
C7H11NO2Si
O -1.8455 -0.4611 2.8854
C -1.2803 -0.6186 1.8315
N -1.0526 -1.8476 1.2340
C -0.3566 -1.7906 0.0400
O -0.0688 -2.7406 -0.6411
C -0.0308 -0.3247 -0.2319
C 1.4568 -0.1023 -0.3039
C 2.1879 -0.4089 -1.5739
C 1.9806 1.0215 -1.1552
C -0.7149 0.4421 0.9170
Si -2.0741 1.6139 0.3412
H -1.3696 -2.7131 1.6404
H -0.4601 -0.0882 -1.2103
H 1.9844 -0.2972 0.6218
H 1.6048 -0.7880 -2.3990
H 3.1810 -0.8216 -1.4928
H 1.2555 1.6058 -1.7032
H 2.8334 1.5761 -0.7961
H 0.0047 1.0289 1.4916
H -1.4720 2.5500 -0.6279
H -3.1095 0.8125 -0.3406
H -2.6542 2.3517 1.4730

### O=C1NC(=O)[C@H](C2CC2)[C@@H]1[SiH3], C7H11NO2Si

Rotational constants (GHz): 1.318, 0.853, 0.573

22
C7H11NO2Si
O -2.9582 -1.6942 -1.0831
C -2.1553 -1.0634 -0.4413
N -2.4783 -0.1825 0.5779
C -1.3902 0.3817 1.2189
O -1.4519 1.2097 2.0904
C -0.1359 -0.2587 0.6302
C 0.9622 0.7430 0.4104
C 2.3872 0.2648 0.4009
C 1.8718 1.0828 1.5518
C -0.6526 -1.0355 -0.6011
Si -0.2515 -0.2967 -2.2995
H -3.4310 0.0286 0.8281
H 0.2069 -0.9732 1.3852
H 0.7181 1.5569 -0.2608
H 2.5569 -0.7893 0.5673
H 3.0718 0.7304 -0.2907
H 1.6894 0.5832 2.4912
H 2.2056 2.1043 1.6395
H -0.2971 -2.0662 -0.6258
H -0.7929 1.0751 -2.3664
H 1.2081 -0.2643 -2.4949
H -0.8831 -1.1364 -3.3283

### O=C1NC(=O)[C@H](C2CCC2)[C@H]1B(O)O, C8H12BNO4

Rotational constants (GHz): 0.941, 0.553, 0.392

26
C8H12BNO4
O -0.5518 -3.2381 1.7367
C -0.6336 -2.3479 0.9155
N -1.2606 -2.4536 -0.3028
C -1.2777 -1.2720 -1.0393
O -1.7804 -1.1568 -2.1267
C -0.5547 -0.2111 -0.2257
C 0.5821 0.3996 -1.0240
C 1.3710 1.5657 -0.3857
C 1.4659 2.1981 -1.7922
C 0.2597 1.3297 -2.2126
C -0.1019 -0.9426 1.0465
B -0.4838 -0.3185 2.4577
O -0.6618 1.0270 2.5328
O -0.6051 -1.0922 3.5608
H -1.7001 -3.3022 -0.6216
H -1.2770 0.5747 0.0070
H 1.2717 -0.3886 -1.3412
H 2.2950 1.3321 0.1397
H 0.7238 2.1460 0.2719
H 1.3668 3.2777 -1.8683
H 2.3745 1.8868 -2.3049
H -0.6823 1.8507 -2.0424
H 0.2467 0.8954 -3.2081
H 0.9910 -1.0378 1.0590
H -0.8677 1.3076 3.4279
H -0.5100 -2.0297 3.3398